Deprotonation enthalpies, calculated (isolated molecules, 298.15 K, from a machine-learned potential, ±0.019 eV):

CP(C)(=O)CCN:

ion formed: atom | deprotonation enthalpy (eV)
CP(C)(=O)CC[NH-]: N | 16.551

CP(C)(=O)CCO:

CP(C)(=O)CC[O-]: O | 15.759

CP(C)(=O)CN:

CP(C)(=O)C[NH-]: N | 16.500

CP(C)(=O)CS(C)(=O)=O:

CP(C)(=O)[CH-]S(C)(=O)=O: C | 14.963
[CH2-]S(=O)(=O)CP(C)(C)=O: C | 15.509